Computed enthalpies of homolysis of C=Cc1cccc(C=CCCc2ccccc2)c1 (gas phase, 298.15 K, ±0.7 kcal/mol):

bond	radicals formed	enthalpy of homolysis (kcal/mol)
C-C	vinyl radical, [CH]=C + [c]1cccc(C=CCCc2ccccc2)c1	115.9
C-C	C=Cc1c[c]ccc1 + [CH]=CCCc1ccccc1	117.1
C-C	[CH]=Cc1cccc(C=C)c1 + [CH2]Cc1ccccc1	102.0
C-C	[CH2]C=Cc1cccc(C=C)c1 + benzyl radical, [CH2]c1ccccc1	58.9
C-C	[CH2]CC=Cc1cccc(C=C)c1 + phenyl radical, [c]1ccccc1	103.5
C-H	[CH]=Cc1cccc(C=CCCc2ccccc2)c1 + hydrogen atom, [H]	111.1
C-H	C=[C]c1cccc(C=CCCc2ccccc2)c1 + hydrogen atom, [H]	103.7
C-H	C=Cc1[c]ccc(C=CCCc2ccccc2)c1 + hydrogen atom, [H]	112.6
C-H	C=Cc1c[c]cc(C=CCCc2ccccc2)c1 + hydrogen atom, [H]	112.6
C-H	C=Cc1cc[c]c(C=CCCc2ccccc2)c1 + hydrogen atom, [H]	112.4
C-H	C=Cc1cccc([C]=CCCc2ccccc2)c1 + hydrogen atom, [H]	102.0
C-H	C=Cc1cccc(C=[C]CCc2ccccc2)c1 + hydrogen atom, [H]	108.0
C-H	C=Cc1cccc(C=C[CH]Cc2ccccc2)c1 + hydrogen atom, [H]	82.0
C-H	C=Cc1cccc(C=CC[CH]c2ccccc2)c1 + hydrogen atom, [H]	88.6
C-H	C=Cc1cccc(C=CCCc2[c]cccc2)c1 + hydrogen atom, [H]	112.4
C-H	C=Cc1cccc(C=CCCc2c[c]ccc2)c1 + hydrogen atom, [H]	112.5
C-H	C=Cc1cccc(C=CCCc2cc[c]cc2)c1 + hydrogen atom, [H]	112.9
C-H	C=Cc1[c]c(C=CCCc2ccccc2)ccc1 + hydrogen atom, [H]	111.7